Computed conformers (gas phase, atoms numbered as in the SMILES, hydrogens last, ±0.4 kJ/mol)

C[Si](C)(C)[C@H](Cl)CCCl:

| conformer | shape | relative energy (kJ/mol) |
| --- | --- | --- |
| 1 | C1-Si2-C5-Cl6 -57°; Si2-C5-C7-C8 -175°; C5-C7-C8-Cl9 64° | 0.00 |
| 2 | C1-Si2-C5-Cl6 -59°; Si2-C5-C7-C8 -176°; C5-C7-C8-Cl9 178° | 3.37 |
| 3 | C1-Si2-C5-Cl6 49°; Si2-C5-C7-C8 58°; C5-C7-C8-Cl9 178° | 8.36 |
| 4 | C1-Si2-C5-Cl6 73°; Si2-C5-C7-C8 -62°; C5-C7-C8-Cl9 -59° | 9.20 |
| 5 | C1-Si2-C5-Cl6 -54°; Si2-C5-C7-C8 -73°; C5-C7-C8-Cl9 -177° | 13.51 |

COC(CO)(CC#N)OC:

| conformer | shape | relative energy (kJ/mol) |
| --- | --- | --- |
| 1 | C1-O2-C3-C4 175°; O2-C3-C4-O5 175°; C3-C4-O5-H16 -50°; O2-C3-C6-C7 50°; O2-C3-O9-C10 -54° | 0.00 |
| 2 | C1-O2-C3-C4 -56°; O2-C3-C4-O5 79°; C3-C4-O5-H16 51°; O2-C3-C6-C7 -168°; O2-C3-O9-C10 58° | 3.11 |
| 3 | C1-O2-C3-C4 -56°; O2-C3-C4-O5 -177°; C3-C4-O5-H16 -59°; O2-C3-C6-C7 64°; O2-C3-O9-C10 58° | 3.93 |
| 4 | C1-O2-C3-C4 -60°; O2-C3-C4-O5 -175°; C3-C4-O5-H16 -60°; O2-C3-C6-C7 -46°; O2-C3-O9-C10 61° | 6.10 |
| 5 | C1-O2-C3-C4 178°; O2-C3-C4-O5 -72°; C3-C4-O5-H16 -173°; O2-C3-C6-C7 172°; O2-C3-O9-C10 -62° | 12.55 |

C#C[C@H]1c2nonc2[C@](CN)(OC)[C@@H]1C(=O)OC:

| conformer | shape | relative energy (kJ/mol) |
| --- | --- | --- |
| 1 | C8-C9-C10-N11 -169°; C9-C10-N11-H23 -61°; C8-C9-O12-C13 74°; C9-C14-C15-O16 75°; C14-C15-O17-C18 178°; hydrogen bond N11-H···O16 2.10 Å | 0.00 |
| 2 | C8-C9-C10-N11 -65°; C9-C10-N11-H23 61°; C8-C9-O12-C13 -35°; C9-C14-C15-O16 78°; C14-C15-O17-C18 177° | 1.48 |
| 3 | C8-C9-C10-N11 -57°; C9-C10-N11-H23 67°; C8-C9-O12-C13 62°; C9-C14-C15-O16 -113°; C14-C15-O17-C18 -177° | 2.01 |
| 4 | C8-C9-C10-N11 -179°; C9-C10-N11-H23 -59°; C8-C9-O12-C13 -35°; C9-C14-C15-O16 83°; C14-C15-O17-C18 178°; hydrogen bond N11-H···O16 2.27 Å | 5.65 |
| 5 | C8-C9-C10-N11 53°; C9-C10-N11-H23 56°; C8-C9-O12-C13 63°; C9-C14-C15-O16 -92°; C14-C15-O17-C18 -175° | 8.24 |

C#C[C@H]1c2nonc2[C@@](CN)(OC)[C@H]1C(=O)OC:

| conformer | shape | relative energy (kJ/mol) |
| --- | --- | --- |
| 1 | C8-C9-C10-N11 66°; C9-C10-N11-H23 58°; C8-C9-O12-C13 4°; C9-C14-C15-O16 61°; C14-C15-O17-C18 180° | 0.00 |
| 2 | C8-C9-C10-N11 -53°; C9-C10-N11-H23 -160°; C8-C9-O12-C13 -45°; C9-C14-C15-O16 -118°; C14-C15-O17-C18 178° | 0.15 |
| 3 | C8-C9-C10-N11 -55°; C9-C10-N11-H23 -159°; C8-C9-O12-C13 -59°; C9-C14-C15-O16 -115°; C14-C15-O17-C18 178° | 0.44 |
| 4 | C8-C9-C10-N11 -173°; C9-C10-N11-H23 -58°; C8-C9-O12-C13 -59°; C9-C14-C15-O16 69°; C14-C15-O17-C18 178° | 1.14 |
| 5 | C8-C9-C10-N11 -52°; C9-C10-N11-H23 -163°; C8-C9-O12-C13 -174°; C9-C14-C15-O16 -109°; C14-C15-O17-C18 -179° | 3.66 |

C#C[C@H]1c2nonc2[C@@](CN)(OC)[C@@H]1C(=O)OC:

| conformer | shape | relative energy (kJ/mol) |
| --- | --- | --- |
| 1 | C8-C9-C10-N11 64°; C9-C10-N11-H23 -64°; C8-C9-O12-C13 41°; C9-C14-C15-O16 -98°; C14-C15-O17-C18 -177° | 0.00 |
| 2 | C8-C9-C10-N11 -54°; C9-C10-N11-H23 -90°; C8-C9-O12-C13 -66°; C9-C14-C15-O16 -83°; C14-C15-O17-C18 -179°; hydrogen bond N11-H···O16 2.17 Å | 1.06 |
| 3 | C8-C9-C10-N11 178°; C9-C10-N11-H23 -68°; C8-C9-O12-C13 42°; C9-C14-C15-O16 -90°; C14-C15-O17-C18 -173° | 1.26 |
| 4 | C8-C9-C10-N11 61°; C9-C10-N11-H23 -175°; C8-C9-O12-C13 40°; C9-C14-C15-O16 -93°; C14-C15-O17-C18 -178° | 6.85 |
| 5 | C8-C9-C10-N11 -61°; C9-C10-N11-H23 81°; C8-C9-O12-C13 177°; C9-C14-C15-O16 42°; C14-C15-O17-C18 -178° | 9.03 |

NC[C@H]1CCCCC[C@H]1CN[C@H]1CCc2cncnc21:

| conformer | shape | relative energy (kJ/mol) |
| --- | --- | --- |
| 1 | H21-N1-C2-C3 -166°; N1-C2-C3-C4 -51°; C8-C9-C10-N11 68°; C9-C10-N11-C12 -161°; C10-N11-C12-C13 83°; hydrogen bond N11-H···N1 2.17 Å | 0.00 |
| 2 | H21-N1-C2-C3 -168°; N1-C2-C3-C4 -64°; C8-C9-C10-N11 -56°; C9-C10-N11-C12 -174°; C10-N11-C12-C13 81° | 6.09 |
| 3 | H21-N1-C2-C3 -175°; N1-C2-C3-C4 66°; C8-C9-C10-N11 -53°; C9-C10-N11-C12 -173°; C10-N11-C12-C13 -60° | 6.11 |
| 4 | H21-N1-C2-C3 -167°; N1-C2-C3-C4 167°; C8-C9-C10-N11 47°; C9-C10-N11-C12 176°; C10-N11-C12-C13 161°; hydrogen bond N11-H···N1 2.00 Å | 6.86 |
| 5 | H21-N1-C2-C3 54°; N1-C2-C3-C4 65°; C8-C9-C10-N11 -169°; C9-C10-N11-C12 179°; C10-N11-C12-C13 164° | 9.06 |